Effects of one substituent (calculated, gas phase, 298.15 K, from a machine-learned potential, ±0.02 eV)

**Bond dissociation enthalpy**

{"substituent": "propynyl", "molecule": "CC#CCC(=N)C(=O)OC", "product": "CC#C[CH]C(=N)C(=O)OC + [H]", "bond_dissociation_enthalpy_ev": 3.561}
{"substituent": "formyl", "molecule": "COC(=O)C(=N)CC=O", "product": "COC(=O)C(=N)[CH]C=O + [H]", "bond_dissociation_enthalpy_ev": 3.762}
{"substituent": "trimethylsilyl", "molecule": "COC(=O)C(=N)C[Si](C)(C)C", "product": "COC(=O)C(=N)[CH][Si](C)(C)C + [H]", "bond_dissociation_enthalpy_ev": 3.905}
{"substituent": "methylsulfinyl", "molecule": "COC(=O)C(=N)CS(C)=O", "product": "COC(=O)C(=N)[CH]S(C)=O + [H]", "bond_dissociation_enthalpy_ev": 3.960}
{"substituent": "H", "molecule": "COC(=O)C(C)=N", "product": "[CH2]C(=N)C(=O)OC + [H]", "bond_dissociation_enthalpy_ev": 3.988}

**Deprotonation enthalpy**

{"substituent": "carboxy", "molecule": "CC(=O)CCCCCC(=O)O", "product": "CC(=O)[CH-]CCCCC(=O)O", "deprotonation_enthalpy_ev": 14.809}
{"substituent": "hydroxymethyl", "molecule": "CC(=O)CCCCCCO", "product": "CC(=O)[CH-]CCCCCO", "deprotonation_enthalpy_ev": 15.408}
{"substituent": "trifluoromethyl", "molecule": "CC(=O)CCCCCC(F)(F)F", "product": "CC(=O)[CH-]CCCCC(F)(F)F", "deprotonation_enthalpy_ev": 15.456}
{"substituent": "mercapto", "molecule": "CC(=O)CCCCCS", "product": "CC(=O)[CH-]CCCCS", "deprotonation_enthalpy_ev": 15.480}
{"substituent": "benzyl", "molecule": "CC(=O)CCCCCCc1ccccc1", "product": "CC(=O)[CH-]CCCCCc1ccccc1", "deprotonation_enthalpy_ev": 15.712}